**Computed bonds broken and formed (isolated molecules, 298.15 K, bond dissociation enthalpies in kcal/mol, from a machine-learned potential, ±0.6 kcal/mol)**

C#Cc1cccc(C(=O)CC(C)(C)C)c1 + chlorine, ClCl -> CC(C)(C)CC(=O)c1cccc(Cl)c1 + chloroacetylene, C#CCl; broken C-C in C#Cc1cccc(C(=O)CC(C)(C)C)c1 139.5, Cl-Cl in chlorine, ClCl 57.8; formed C-Cl in CC(C)(C)CC(=O)c1cccc(Cl)c1 96.5, C-Cl in chloroacetylene, C#CCl 109.6; ΔH 197.3 - 206.1 = -8.8 kcal/mol

NCc1ccc2ccc(N)cc2n1 + hydrogen, [H][H] -> Cc1ccc2ccc(N)cc2n1 + ammonia, N; broken C-N in NCc1ccc2ccc(N)cc2n1 74.9, H-H in hydrogen, [H][H] 104.1; formed C-H in Cc1ccc2ccc(N)cc2n1 90.7, N-H in ammonia, N 107.2; ΔH 179.0 - 197.9 = -18.9 kcal/mol

COP(=O)(OC)OCC(C)O + hydrogen peroxide, OO -> COP(=O)(OC)OCC(O)O + methanol, CO; broken C-C in COP(=O)(OC)OCC(C)O 83.6, O-O in hydrogen peroxide, OO 50.1; formed C-O in COP(=O)(OC)OCC(O)O 95.4, C-O in methanol, CO 91.8; ΔH 133.7 - 187.2 = -53.5 kcal/mol